Computed conformers (isolated molecules, atoms numbered as in the SMILES, hydrogens last, machine-learned potential, ±0.4 kJ/mol)

CS[C@H](CN)CC#N:

conformer	shape	relative energy (kJ/mol)
1	C1-S2-C3-C4 -160°; S2-C3-C4-N5 -63°; C3-C4-N5-H15 76°; S2-C3-C6-C7 -172°	0.0
2	C1-S2-C3-C4 -67°; S2-C3-C4-N5 -61°; C3-C4-N5-H15 -73°; S2-C3-C6-C7 179°	1.4
3	C1-S2-C3-C4 -78°; S2-C3-C4-N5 -65°; C3-C4-N5-H15 67°; S2-C3-C6-C7 -71°	2.3
4	C1-S2-C3-C4 -164°; S2-C3-C4-N5 -176°; C3-C4-N5-H15 90°; S2-C3-C6-C7 70°	3.6
5	C1-S2-C3-C4 -159°; S2-C3-C4-N5 71°; C3-C4-N5-H15 179°; S2-C3-C6-C7 66°	4.7

CS[C@H](CN)CCCl:

conformer	shape	relative energy (kJ/mol)
1	C1-S2-C3-C4 -78°; S2-C3-C4-N5 -64°; C3-C4-N5-H15 -178°; S2-C3-C6-C7 -67°; C3-C6-C7-Cl8 -63°	0.0
2	C1-S2-C3-C4 62°; S2-C3-C4-N5 59°; C3-C4-N5-H15 -176°; S2-C3-C6-C7 -59°; C3-C6-C7-Cl8 -64°	3.1
3	C1-S2-C3-C4 73°; S2-C3-C4-N5 61°; C3-C4-N5-H15 -180°; S2-C3-C6-C7 -55°; C3-C6-C7-Cl8 -178°	3.5
4	C1-S2-C3-C4 -82°; S2-C3-C4-N5 172°; C3-C4-N5-H15 171°; S2-C3-C6-C7 -68°; C3-C6-C7-Cl8 -64°	3.7
5	C1-S2-C3-C4 -98°; S2-C3-C4-N5 57°; C3-C4-N5-H15 172°; S2-C3-C6-C7 -70°; C3-C6-C7-Cl8 -179°	5.3

CS[C@H](CN)COc1ccccc1:

conformer	shape	relative energy (kJ/mol)
1	C1-S2-C3-C4 -156°; S2-C3-C4-N5 68°; C3-C4-N5-H20 -53°; S2-C3-C6-O7 -171°; C3-C6-O7-C8 -179°	0.0
2	C1-S2-C3-C4 -148°; S2-C3-C4-N5 69°; C3-C4-N5-H20 -179°; S2-C3-C6-O7 -65°; C3-C6-O7-C8 174°	2.9
3	C1-S2-C3-C4 -152°; S2-C3-C4-N5 66°; C3-C4-N5-H20 63°; S2-C3-C6-O7 -66°; C3-C6-O7-C8 -180°	3.1
4	C1-S2-C3-C4 55°; S2-C3-C4-N5 57°; C3-C4-N5-H20 -52°; S2-C3-C6-O7 72°; C3-C6-O7-C8 177°	3.6
5	C1-S2-C3-C4 73°; S2-C3-C4-N5 179°; C3-C4-N5-H20 82°; S2-C3-C6-O7 82°; C3-C6-O7-C8 -179°	4.2

CS[C@H](CN)CS(C)(=O)=O:

conformer	shape	relative energy (kJ/mol)
1	C1-S2-C3-C4 -70°; S2-C3-C4-N5 -65°; C3-C4-N5-H17 47°; S2-C3-C6-S7 180°; C3-C6-S7-C8 164°	0.0
2	C1-S2-C3-C4 -74°; S2-C3-C4-N5 -62°; C3-C4-N5-H17 72°; S2-C3-C6-S7 -156°; C3-C6-S7-C8 177°	0.5
3	C1-S2-C3-C4 -123°; S2-C3-C4-N5 61°; C3-C4-N5-H17 62°; S2-C3-C6-S7 -71°; C3-C6-S7-C8 91°	1.5
4	C1-S2-C3-C4 -159°; S2-C3-C4-N5 68°; C3-C4-N5-H17 -50°; S2-C3-C6-S7 -154°; C3-C6-S7-C8 179°	3.5
5	C1-S2-C3-C4 58°; S2-C3-C4-N5 151°; C3-C4-N5-H17 -148°; S2-C3-C6-S7 -176°; C3-C6-S7-C8 53°; hydrogen bond N5-H···O10 2.11 Å	5.8

CS[C@H](CN)Cc1ccc(Cl)cc1:

conformer	shape	relative energy (kJ/mol)
1	C1-S2-C3-C4 -68°; S2-C3-C4-N5 -64°; C3-C4-N5-H20 61°; S2-C3-C6-C7 -176°; C3-C6-C7-C8 81°	0.0
2	C1-S2-C3-C4 -142°; S2-C3-C4-N5 68°; C3-C4-N5-H20 179°; S2-C3-C6-C7 -63°; C3-C6-C7-C8 -79°	1.6
3	C1-S2-C3-C4 -144°; S2-C3-C4-N5 64°; C3-C4-N5-H20 64°; S2-C3-C6-C7 -62°; C3-C6-C7-C8 -80°	2.4
4	C1-S2-C3-C4 -167°; S2-C3-C4-N5 -69°; C3-C4-N5-H20 -179°; S2-C3-C6-C7 -176°; C3-C6-C7-C8 -95°	3.9
5	C1-S2-C3-C4 64°; S2-C3-C4-N5 57°; C3-C4-N5-H20 -47°; S2-C3-C6-C7 -168°; C3-C6-C7-C8 74°	5.5

CSC[C@H](CN)[C@@H]1CO1:

conformer	shape	relative energy (kJ/mol)
1	C1-S2-C3-C4 -177°; S2-C3-C4-C5 -54°; C3-C4-C5-N6 -52°; C4-C5-N6-H18 -160°; C3-C4-C7-C8 -91°	0.0
2	C1-S2-C3-C4 174°; S2-C3-C4-C5 -177°; C3-C4-C5-N6 173°; C4-C5-N6-H18 -64°; C3-C4-C7-C8 -95°	2.5
3	C1-S2-C3-C4 70°; S2-C3-C4-C5 -174°; C3-C4-C5-N6 174°; C4-C5-N6-H18 52°; C3-C4-C7-C8 -94°	2.6
4	C1-S2-C3-C4 175°; S2-C3-C4-C5 -180°; C3-C4-C5-N6 163°; C4-C5-N6-H18 55°; C3-C4-C7-C8 -101°; hydrogen bond N6-H···O9 2.23 Å	2.8
5	C1-S2-C3-C4 70°; S2-C3-C4-C5 -172°; C3-C4-C5-N6 -58°; C4-C5-N6-H18 83°; C3-C4-C7-C8 -97°	3.3